Computed enthalpies of isomers (gas phase, 298.15 K, ±0.3 kcal/mol)

C15H21N3O2S:

| isomer | ΔH relative to the lowest isomer listed (kcal/mol) |
| --- | --- |
| C[C@@H]1CSC[C@H](C(=O)/C=C/N2CCCCc3onnc32)C1 | 0.0 |
| C[C@@H]1CSC[C@@H](C(=O)/C=C/N2CCCCc3onnc32)C1 | 0.3 |
| C[C@@H]1CSC[C@H](C(=O)/C=C\N2CCCCc3onnc32)C1 | 2.7 |
| C[C@@H]1CSC[C@@H](C(=O)/C=C\N2CCCCc3onnc32)C1 | 3.4 |

C14H23NO2:

| isomer | ΔH relative to the lowest isomer listed (kcal/mol) |
| --- | --- |
| CC(=O)N[C@@H]1OC[C@@H]2[C@H]3CC[C@@H]3CCCC[C@@H]21 | 0.0 |
| CC(=O)N[C@@H]1OC[C@@H]2[C@H]3CC[C@H]3CCCC[C@@H]21 | 0.3 |
| CC(=O)N[C@@H]1OC[C@@H]2[C@@H]3CC[C@H]3CCCC[C@@H]21 | 1.9 |
| CC(=O)N[C@@H]1OC[C@@H]2[C@H]1CCCC[C@@H]1CC[C@@H]12 | 5.8 |

C8H15NS:

| isomer | ΔH relative to the lowest isomer listed (kcal/mol) |
| --- | --- |
| NCS[C@@H]1C[C@H]2CCC[C@H]21 | 0.0 |
| NCS[C@@H]1C[C@@H]2CCC[C@@H]21 | 0.0 |
| NCS[C@@H]1C[C@@H]2CCC[C@H]21 | 20.2 |
| NCS[C@@H]1C[C@H]2CCC[C@@H]21 | 21.5 |